**Calculated tautomers (gas phase, 298.15 K, ±1.9 kJ/mol)**

tautomer A             tautomer B             ΔH (A to B) (kJ/mol)  ΔG (A to B) (kJ/mol)
C=Cc1nc(C(C)=O)c[nH]1  C=CC1=NC(C(C)=O)C=N1   82                    84
C=Cc1nc(C(C)=O)c[nH]1  CC=C1N=CC(C(C)=O)=N1   52                    52
C=Cc1nc(C(C)=O)c[nH]1  C=Cc1ncc(C(=C)O)[nH]1  55                    57
C=Cc1nc(C(C)=O)c[nH]1  C=CC1=NC(C(=C)O)C=N1   131                   135
CC(=O)NCNCS            C=C(O)NCNCS            108                   110
CC(=O)NCNCS            CC(O)=NCNCS            51                    54
CC(=O)C1CCCC(C=O)N1    CC(=O)C1CCCC(=CO)N1    13                    17
CC(=O)C1CCCC(C=O)N1    C=C(O)C1CCCC(C=O)N1    38                    41
CC(=O)C1CCCC(C=O)N1    C=C(O)C1CCCC(=CO)N1    58                    59
CC(=O)C1CCCC(C=O)N1    CC(O)=C1CCCC(C=O)N1    37                    33